Vibrations (calculated, gas phase, harmonic)

C/C=C/C=C/C=C\S, C7H10S:

Vibrational wavenumbers, cm⁻¹: 28, 72, 74, 134, 168, 174, 239, 301, 305, 412, 480, 504, 623, 706, 755, 796, 880, 928, 940, 964, 981, 1016, 1063, 1095, 1121, 1183, 1218, 1267, 1326, 1332, 1336, 1392, 1419, 1488, 1499, 1609, 1667, 1699, 2732, 3030, 3089, 3119, 3136, 3138, 3143, 3147, 3166, 3211
Zero-point energy: 91.6 kcal/mol
Entropy at 298.15 K (vibrations below 60 cm^-1 counted as 60): 417.7 J/(mol K)
Rotational constants (GHz): 6.145, 0.490, 0.455

C/C=C/C=C\C=C/S, C7H10S:

Vibrational wavenumbers, cm⁻¹: 17, 89, 93, 127, 156, 190, 209, 275, 360, 459, 506, 507, 686, 704, 749, 783, 839, 934, 938, 971, 980, 1007, 1033, 1064, 1110, 1169, 1225, 1271, 1309, 1334, 1372, 1417, 1458, 1488, 1499, 1596, 1657, 1698, 2732, 3031, 3091, 3119, 3142, 3148, 3161, 3169, 3187, 3212
Zero-point energy: 91.9 kcal/mol
Entropy at 298.15 K (vibrations below 60 cm^-1 counted as 60): 412.4 J/(mol K)
Rotational constants (GHz): 8.314, 0.497, 0.470

C/C=C/C=C/C=C/[N+](=O)[O-], C7H9NO2:

Vibrational wavenumbers, cm⁻¹: 46, 65, 82, 130, 175, 195, 206, 277, 281, 330, 386, 476, 520, 606, 714, 755, 796, 847, 895, 942, 952, 991, 991, 1032, 1064, 1110, 1165, 1191, 1228, 1278, 1306, 1325, 1333, 1364, 1387, 1420, 1488, 1498, 1576, 1641, 1680, 1701, 3034, 3095, 3124, 3143, 3146, 3153, 3162, 3190, 3252
Zero-point energy: 94.0 kcal/mol
Entropy at 298.15 K (vibrations below 60 cm^-1 counted as 60): 428.1 J/(mol K)
Rotational constants (GHz): 8.253, 0.340, 0.327

C/C=C/C=C/C=C\[N+](=O)[O-], C7H9NO2:

Vibrational wavenumbers, cm⁻¹: 37, 71, 74, 117, 173, 190, 240, 296, 297, 330, 443, 474, 515, 644, 700, 800, 802, 824, 901, 934, 947, 960, 987, 1033, 1064, 1107, 1129, 1193, 1235, 1272, 1323, 1330, 1341, 1376, 1414, 1421, 1488, 1497, 1571, 1630, 1672, 1699, 3034, 3095, 3124, 3138, 3144, 3155, 3156, 3234, 3259
Zero-point energy: 94.2 kcal/mol
Entropy at 298.15 K (vibrations below 60 cm^-1 counted as 60): 426.8 J/(mol K)
Rotational constants (GHz): 5.553, 0.401, 0.375

C/C=C/C=C/C=C/c1ccc(C#N)cc1, C14H13N:

Vibrational wavenumbers, cm⁻¹: 21, 42, 51, 72, 117, 132, 168, 178, 193, 227, 244, 283, 314, 369, 406, 422, 433, 479, 544, 550, 555, 578, 657, 731, 745, 786, 832, 846, 861, 871, 899, 941, 944, 973, 986, 989, 1025, 1036, 1063, 1107, 1130, 1163, 1184, 1196, 1223, 1234, 1247, 1290, 1319, 1324, 1327, 1332, 1345, 1381, 1419, 1443, 1488, 1499, 1545, 1600, 1642, 1651, 1674, 1700, 2277, 3032, 3092, 3120, 3138, 3141, 3145, 3146, 3149, 3158, 3184, 3196, 3210, 3212
Zero-point energy: 141.9 kcal/mol
Entropy at 298.15 K (vibrations below 60 cm^-1 counted as 60): 508.2 J/(mol K)
Rotational constants (GHz): 3.666, 0.145, 0.139

C/C=C/C=C/C=C\c1ccc(C#N)cc1, C14H13N:

Vibrational wavenumbers, cm⁻¹: 27, 40, 73, 88, 99, 134, 148, 186, 221, 236, 260, 284, 325, 399, 406, 414, 458, 516, 522, 550, 565, 643, 661, 716, 756, 775, 802, 831, 857, 874, 893, 940, 955, 980, 988, 996, 1027, 1039, 1063, 1090, 1118, 1130, 1186, 1197, 1214, 1226, 1239, 1271, 1316, 1327, 1331, 1340, 1343, 1418, 1432, 1453, 1488, 1499, 1544, 1596, 1631, 1656, 1672, 1699, 2278, 3032, 3092, 3120, 3137, 3140, 3147, 3147, 3167, 3172, 3186, 3198, 3210, 3213
Zero-point energy: 142.1 kcal/mol
Entropy at 298.15 K (vibrations below 60 cm^-1 counted as 60): 505.6 J/(mol K)
Rotational constants (GHz): 1.147, 0.210, 0.182